## Electron affinities of radicals (calculated, gas phase, 298.15 K, ±2 kJ/mol)

radical,anion,electron affinity (kJ/mol)
Cc1cc(C[O])ccc1C(=O)O,Cc1cc(C[O-])ccc1C(=O)O,231.6
Cc1cc(CO)ccc1C([O])=O,Cc1cc(CO)ccc1C(=O)[O-],351.5
[CH2]S(=O)(=O)c1ccc(N(C)C)cc1C,[CH2-]S(=O)(=O)c1ccc(N(C)C)cc1C,214.5
Cc1cc([O])ccc1S,Cc1cc([O-])ccc1S,226.8
Cc1cc(O)ccc1[S],Cc1cc(O)ccc1[S-],214.4
[CH2]S(=O)(=O)c1ccc(C(C)(C)C)c(C)c1,[CH2-]S(=O)(=O)c1ccc(C(C)(C)C)c(C)c1,222.7